Conformers, calculated (isolated molecules, atoms numbered as in the SMILES, hydrogens last, from a machine-learned potential, ±0.1 kcal/mol):

CC/C(=N/O)[C@@H]1CNc2nc[nH]c2[C@]1(OC(F)(F)F)[N+](=O)[O-]

| conformer | shape | energy above the lowest (kcal/mol) |
| --- | --- | --- |
| 1 | C1-C2-C3-N4 -7°; C3-N4-O5-H28 -176°; C2-C3-C6-C7 93°; C13-C14-O15-C16 -31°; C14-O15-C16-F17 71° | 0.00 |
| 2 | C1-C2-C3-N4 74°; C3-N4-O5-H28 -176°; C2-C3-C6-C7 100°; C13-C14-O15-C16 -27°; C14-O15-C16-F17 -52° | 1.15 |
| 3 | C1-C2-C3-N4 81°; C3-N4-O5-H28 -177°; C2-C3-C6-C7 57°; C13-C14-O15-C16 -44°; C14-O15-C16-F17 -161° | 2.60 |
| 4 | C1-C2-C3-N4 -106°; C3-N4-O5-H28 172°; C2-C3-C6-C7 -129°; C13-C14-O15-C16 -46°; C14-O15-C16-F17 -37° | 3.32 |

CC/C(=N\O)[C@@H]1CNc2nc[nH]c2[C@]1(OC(F)(F)F)[N+](=O)[O-]

| conformer | shape | energy above the lowest (kcal/mol) |
| --- | --- | --- |
| 1 | C1-C2-C3-N4 82°; C3-N4-O5-H28 179°; C2-C3-C6-C7 -75°; C13-C14-O15-C16 -31°; C14-O15-C16-F17 -50° | 0.00 |
| 2 | C1-C2-C3-N4 -76°; C3-N4-O5-H28 -178°; C2-C3-C6-C7 -63°; C13-C14-O15-C16 -64°; C14-O15-C16-F17 168° | 1.66 |
| 3 | C1-C2-C3-N4 -79°; C3-N4-O5-H28 -180°; C2-C3-C6-C7 48°; C13-C14-O15-C16 -45°; C14-O15-C16-F17 -162° | 1.98 |
| 4 | C1-C2-C3-N4 81°; C3-N4-O5-H28 180°; C2-C3-C6-C7 -169°; C13-C14-O15-C16 28°; C14-O15-C16-F17 46° | 3.54 |
| 5 | C1-C2-C3-N4 82°; C3-N4-O5-H28 178°; C2-C3-C6-C7 -76°; C13-C14-O15-C16 -169°; C14-O15-C16-F17 -171° | 3.63 |

CC/C(=N/O)c1cnnc2c1CCCCN2

| conformer | shape | energy above the lowest (kcal/mol) |
| --- | --- | --- |
| 1 | C1-C2-C3-N4 -116°; C3-N4-O5-H22 178°; C2-C3-C6-C7 72° | 0.00 |
| 2 | C1-C2-C3-N4 115°; C3-N4-O5-H22 180°; C2-C3-C6-C7 104° | 0.59 |
| 3 | C1-C2-C3-N4 -2°; C3-N4-O5-H22 179°; C2-C3-C6-C7 97° | 0.88 |
| 4 | C1-C2-C3-N4 116°; C3-N4-O5-H22 -177°; C2-C3-C6-C7 -62° | 1.18 |
| 5 | C1-C2-C3-N4 116°; C3-N4-O5-H22 179°; C2-C3-C6-C7 99° | 2.22 |

CC/C(=N/c1cnon1)[C@@]1(P(C)C)S[C@](Cl)(NN)O[C@@H](N)[C@@H]1Cl

| conformer | shape | energy above the lowest (kcal/mol) |
| --- | --- | --- |
| 1 | C1-C2-C3-N4 -10°; C3-N4-C5-C6 115°; C2-C3-C10-P11 -102°; C3-C10-P11-C12 134°; S14-C15-N17-N18 -62°; C3 on C10 axial; P11 on C10 equatorial; Cl16 on C15 axial; N17 on C15 equatorial; N21 on C20 axial; Cl23 on C22 axial | 0.00 |
| 2 | C1-C2-C3-N4 26°; C3-N4-C5-C6 101°; C2-C3-C10-P11 65°; C3-C10-P11-C12 155°; S14-C15-N17-N18 -60° | 2.20 |
| 3 | C1-C2-C3-N4 18°; C3-N4-C5-C6 79°; C2-C3-C10-P11 58°; C3-C10-P11-C12 148°; S14-C15-N17-N18 55° | 4.17 |
| 4 | C1-C2-C3-N4 -98°; C3-N4-C5-C6 111°; C2-C3-C10-P11 -102°; C3-C10-P11-C12 -114°; S14-C15-N17-N18 -174° | 5.66 |